Geometry (computed, gas phase, Å, at the energy minimum)

19
C7H11Cl
H 1.436 1.448 -2.255
Cl -3.046 -0.775 1.440
H 1.391 -0.713 -0.595
C 0.137 -0.573 1.155
C -1.932 -2.013 0.967
C 0.715 0.006 -0.125
C -0.616 -1.835 0.892
H -1.162 0.954 -0.700
H 2.469 1.440 0.027
H -0.044 -2.700 0.574
H -0.521 0.164 1.616
H 0.948 -0.776 1.859
C 1.386 1.397 -0.067
H -0.546 -0.066 -2.013
C 0.757 1.706 -1.444
H 0.370 2.708 -1.610
C -0.261 0.574 -1.181
H -2.416 -2.950 0.743
H 0.934 2.005 0.717

Structure: Cl/C=C\CC1CCC1

28
C9H15NO3
H 1.512 0.903 1.225
H -1.259 -3.073 0.570
H -2.315 -1.740 0.125
O 0.974 -3.411 -0.476
H -1.396 0.706 0.336
H -0.892 -1.053 1.999
H 0.558 -1.502 1.117
H 1.134 4.619 1.346
C -0.818 -2.108 -1.301
C -0.455 -1.108 1.000
C 0.461 1.209 1.246
C -0.386 0.288 0.384
H -1.720 -0.313 -1.964
O -0.473 3.101 0.123
H 1.181 -0.178 -1.016
C 0.153 0.202 -1.042
H 0.157 1.135 2.296
N 0.521 -2.816 -1.441
C 0.373 2.676 0.879
H -1.480 -2.729 -1.904
O 1.054 -2.767 -2.538
H 2.374 3.372 1.091
H -0.319 -0.785 -2.918
C -1.274 -2.072 0.146
C 1.393 3.580 1.521
H 0.186 1.194 -1.490
C -0.706 -0.715 -1.905
H 1.463 3.382 2.591

Structure: CC(=O)C[C@@H]1CC[C@H]([N+](=O)[O-])CC1

28
C9H15NO3
H -2.411 2.530 -3.050
H 0.755 -1.258 -1.420
C -0.726 -0.299 0.726
O 2.758 -1.381 3.009
H -0.208 1.364 -2.271
C 1.196 -0.418 -0.874
H -1.387 0.139 -1.887
H 1.797 0.143 -1.592
H 0.639 0.008 2.370
N 2.144 -2.210 2.355
H -1.234 -1.140 0.241
H 0.525 1.336 0.162
C -0.814 0.963 -1.451
H 0.834 -2.605 0.817
C 0.168 -0.824 1.845
C 0.077 0.465 -0.325
C -1.775 2.065 -1.052
H -0.415 -1.391 2.571
O -1.685 2.642 0.009
H -3.357 3.317 -1.756
H -3.558 1.588 -2.113
C -2.842 2.410 -2.057
C 1.258 -1.703 1.254
H 2.593 -0.120 0.746
H -1.494 0.348 1.148
H 2.868 -1.602 -0.170
C 2.097 -0.947 0.237
O 2.196 -3.419 2.528

Structure: CC(=O)C[C@@H]1CC[C@@H]([N+](=O)[O-])CC1

27
C12H13ClO
C 0.464 -4.152 -1.848
H 1.071 0.105 0.273
O 1.588 3.904 0.581
H -1.633 -4.025 -2.268
H 1.292 3.554 -0.263
H -1.866 -1.782 -1.289
C 0.037 2.311 1.546
H 2.534 -4.033 -1.312
C -0.776 -3.523 -1.843
H -0.303 4.397 1.287
H -1.567 1.130 2.516
C -1.380 2.036 1.960
C 0.533 3.725 1.512
H 0.941 4.015 2.478
C 1.578 -3.531 -1.304
C -0.934 0.539 -0.108
C 0.210 -1.601 -0.739
C 1.441 -2.262 -0.755
Cl 0.616 -5.732 -2.539
C -0.896 -2.258 -1.290
H 0.773 1.578 1.844
H 2.308 -1.773 -0.332
C -0.965 1.881 0.513
C 0.141 -0.258 -0.152
H -1.332 2.670 -0.136
H -1.869 0.207 -0.547
H -2.006 2.878 2.217

Structure: OC[C@H]1C[C@@H]1/C=C/c1ccc(Cl)cc1

28
C11H13NO3
H 2.794 -4.529 -1.346
H 0.022 1.249 1.469
H -1.912 2.468 2.550
C 3.468 -2.485 -1.944
H 4.308 -2.632 -2.599
N -1.532 1.286 0.150
C 1.853 -1.558 -0.702
C -0.054 -1.235 0.780
C 2.742 -3.456 -1.341
C -0.993 0.852 1.417
H 3.194 -0.249 -1.799
H -1.064 1.764 -2.842
C -0.835 2.028 -0.757
H 1.040 0.341 -0.132
C -2.427 0.648 3.470
H -2.477 1.017 -0.060
H -2.610 2.040 -2.020
H -0.180 -2.300 0.907
C 2.889 -1.244 -1.528
H -3.016 1.116 4.245
C -1.825 1.388 2.544
C -1.559 2.318 -2.046
H -1.465 3.378 -2.267
C 0.912 -0.723 0.008
O 1.752 -2.913 -0.579
O -0.988 -0.557 1.503
O 0.301 2.417 -0.552
H -2.338 -0.427 3.472

Structure: C=C[C@H](NC(C)=O)O/C=C/c1ccco1